Reaction thermochemistry (computed, gas phase, 298.15 K, ±3 kJ/mol)

reaction: type; reaction enthalpy (kJ/mol)
- O=C(CCl)OCP + hydrogen chloride (Cl) = CC(=O)OCP + chlorine (ClCl): reverse of the chlorination of a saturated carbon; 95
- CC(=O)OC(P)Cl + hydrogen chloride (Cl) = CC(=O)OCP + chlorine (ClCl): reverse of the chlorination of a saturated carbon; 116
- CC#CCC(C)(Cl)S(C)=O = CC#CC=C(C)S(C)=O + hydrogen chloride (Cl): reverse of the addition of hydrogen chloride to the C=C bond; 45
- CC#CC=C(CCl)S(C)=O + hydrogen chloride (Cl) = CC#CC=C(C)S(C)=O + chlorine (ClCl): reverse of the chlorination of a saturated carbon; 107
- Clc1ccc2nnoc2n1 + hydrogen chloride (Cl) = c1cnc2onnc2c1 + chlorine (ClCl): reverse of the chlorination of the aromatic ring; 123
- O=[N+]([O-])c1ccnc2onnc12 + water (O) = c1cnc2onnc2c1 + nitric acid (O[N+](=O)[O-]): reverse of the nitration of the aromatic ring with nitric acid; 88